# Computed isomers (isolated molecules, 298.15 K)

## C10H13N3O2 (±1 kJ/mol)

isomer	ΔH relative to the lowest isomer listed (kJ/mol)
CN(C)[C@H]1N[C@@H]1c1ccc([N+](=O)[O-])cc1	0.0
CN(C)[C@H]1N[C@H]1c1ccc([N+](=O)[O-])cc1	1.4

## C13H19FN2O3 (±3 kJ/mol)

isomer	ΔH relative to the lowest isomer listed (kJ/mol)
CCOc1cnc(C(=O)OCN(C)C)c([C@H](C)F)c1	0.0
C[C@H](c1cocc1[C@H](O)F)[C@H]1C[C@H]2CNCO[C@@H]2N1	33.6

## C13H18N4O5S (±4 kJ/mol)

isomer	ΔH relative to the lowest isomer listed (kJ/mol)
CO[C@]1(CO)CC[C@@]1(C#CN(C)CCO)OC(=O)c1nnns1	572.8
NS(=O)(=O)[C@H]1CC[C@@H]2O[C@](O)(C(=O)Nc3ccncn3)C[C@H]2C1	0.0

## C5H8N2O3 (±1.9 kJ/mol)

isomer	ΔH relative to the lowest isomer listed (kJ/mol)
C=NOC(=O)CNC(C)=O	229.8
O=C1C[C@H]([N+](=O)[O-])CCN1	314.4
NC(=O)[C@H]1C[C@@H](N)OC1=O	0.0
C=C[C@H](OC(C)=N)[N+](=O)[O-]	449.9
COC(=O)[C@](O)(C#N)CN	155.3
NC(=O)C/C=C/C[N+](=O)[O-]	365.3
CC(=O)O[C@](N)(O)CC#N	62.5
N#CCOCOCC(N)=O	183.3

## C16H19F (±1.1 kJ/mol)

isomer	ΔH relative to the lowest isomer listed (kJ/mol)
CC(C)(C)/C=C/C=C/C=C/c1ccc(F)cc1	0.0
CC(C)(C)/C=C/C=C/C=C\c1ccc(F)cc1	9.6
CC(C)(C)/C=C/C=C\C=C\c1ccc(F)cc1	5.6
CC(C)(C)/C=C/C=C\C=C/c1ccc(F)cc1	15.8

## C5H7FO2 (±0.8 kJ/mol)

isomer	ΔH relative to the lowest isomer listed (kJ/mol)
COC(=O)/C=C\CF	2.7
COC(=O)/C=C/CF	0.0

## C14H19N5O4 (±4 kJ/mol)

isomer	ΔH relative to the lowest isomer listed (kJ/mol)
C[C@H](COc1n[nH]cc1CN(C(=O)O)c1cc[nH]c1)CC(N)=O	0.0
O=[N+]([O-])/C=C/C=C\C(=N/OCOc1nnc[nH]1)C1CCCCC1	584.4
COc1c(/C(CCO)=N/O)[nH]c(CN)c1Oc1nc2c([nH]1)CC2	476.7
CC(=O)n1nc(CCO)cc1NC(=O)c1nnc(C(C)(C)C)o1	57.6
C[C@]1(NC(=O)Nc2cccnc2)CCCC[C@@]1(/C=N/O)[N+](=O)[O-]	361.0
CCOc1oc(C)nc1CNc1ccc(N(C)C(=O)OC)nn1	141.3
NCC[C@H]1CCOc2cn(C(N)=O)nc2[C@H]1[C@H](O)c1ccon1	190.2

## C7H7F3N4O3S (±1.2 kJ/mol)

isomer	ΔH relative to the lowest isomer listed (kJ/mol)
C[C@H](C=O)Sc1nc(OC(F)(F)F)nn1/C=N\O	12.0
C[C@H](C=O)Sc1nc(OC(F)(F)F)nn1/C=N/O	0.0